Computed conformers (gas phase, atoms numbered as in the SMILES, hydrogens last, ±0.4 kJ/mol):

CCN1CC[C@H](C(N)=O)C1

conformer: shape, ΔE (kJ/mol)
1: C1-C2-N3-C4 67°; C5-C6-C7-N8 -69°; C6-C7-N8-H21 -180°; hydrogen bond N8-H···N3 2.17 Å, 0.00
2: C1-C2-N3-C4 175°; C5-C6-C7-N8 -69°; C6-C7-N8-H21 -4°; hydrogen bond N8-H···N3 2.17 Å, 0.18
3: C1-C2-N3-C4 -63°; C5-C6-C7-N8 -68°; C6-C7-N8-H21 -179°; hydrogen bond N8-H···N3 2.16 Å, 8.26
4: C1-C2-N3-C4 -68°; C5-C6-C7-N8 146°; C6-C7-N8-H21 -5°, 10.09
5: C1-C2-N3-C4 -176°; C5-C6-C7-N8 150°; C6-C7-N8-H21 -7°, 10.27

CNC(=O)NCC(C)C

1: C1-N2-C3-O4 11°; N2-C3-N5-C6 -170°; C3-N5-C6-C7 74°; N5-C6-C7-C8 61°, 0.00
2: C1-N2-C3-O4 -11°; N2-C3-N5-C6 169°; C3-N5-C6-C7 -95°; N5-C6-C7-C8 -176°, 1.20
3: C1-N2-C3-O4 -11°; N2-C3-N5-C6 171°; C3-N5-C6-C7 -95°; N5-C6-C7-C8 62°, 2.51
4: C1-N2-C3-O4 11°; N2-C3-N5-C6 -173°; C3-N5-C6-C7 -108°; N5-C6-C7-C8 -176°, 2.66
5: C1-N2-C3-O4 -163°; N2-C3-N5-C6 171°; C3-N5-C6-C7 -77°; N5-C6-C7-C8 175°, 3.68

COC1(CN(C(=O)O)[C@H]2CCCCN[C@H]([N+](=O)[O-])C2)CCOCC1

1: C1-O2-C3-C4 -75°; O2-C3-C4-N5 -70°; C3-C4-N5-C6 -99°; C4-N5-C6-O7 179°; N5-C6-O8-H30 -178°; O2 on C3 axial; C4 on C3 equatorial, 0.00
2: C1-O2-C3-C4 71°; O2-C3-C4-N5 39°; C3-C4-N5-C6 -113°; C4-N5-C6-O7 -179°; N5-C6-O8-H30 -179°; O2 on C3 axial; C4 on C3 equatorial, 16.80
3: C1-O2-C3-C4 81°; O2-C3-C4-N5 66°; C3-C4-N5-C6 102°; C4-N5-C6-O7 -178°; N5-C6-O8-H30 180°; O2 on C3 equatorial; C4 on C3 axial, 17.24
4: C1-O2-C3-C4 -75°; O2-C3-C4-N5 -72°; C3-C4-N5-C6 -101°; C4-N5-C6-O7 8°; N5-C6-O8-H30 178°; O2 on C3 equatorial; C4 on C3 axial, 18.94
5: C1-O2-C3-C4 100°; O2-C3-C4-N5 -55°; C3-C4-N5-C6 -107°; C4-N5-C6-O7 -158°; N5-C6-O8-H30 179°; O2 on C3 equatorial; C4 on C3 axial, 22.42

O=C(Cc1ccccc1)[C@H]1COCc2ccsc21

1: O1-C2-C3-C4 -112°; C2-C3-C4-C5 -134°; O1-C2-C10-C11 48°, 0.00
2: O1-C2-C3-C4 104°; C2-C3-C4-C5 -49°; O1-C2-C10-C11 142°, 0.76
3: O1-C2-C3-C4 -115°; C2-C3-C4-C5 73°; O1-C2-C10-C11 79°, 3.95
4: O1-C2-C3-C4 -84°; C2-C3-C4-C5 64°; O1-C2-C10-C11 136°, 4.46
5: O1-C2-C3-C4 -9°; C2-C3-C4-C5 87°; O1-C2-C10-C11 86°, 6.47